Conformers (computed, gas phase, atoms numbered as in the SMILES, hydrogens last, from a machine-learned potential, ±0.4 kJ/mol):

**COC(=O)c1ccc2c(OC(C)=O)c[nH]c2c1**

conformer  shape                                                                       ΔE (kJ/mol)
1          C1-O2-C3-O4 0°; O2-C3-C5-C6 0°; C8-C9-O10-C11 179°; C9-O10-C11-C12 178°     0.0
2          C1-O2-C3-O4 0°; O2-C3-C5-C6 180°; C8-C9-O10-C11 -178°; C9-O10-C11-C12 180°  0.6
3          C1-O2-C3-O4 1°; O2-C3-C5-C6 -1°; C8-C9-O10-C11 65°; C9-O10-C11-C12 180°     6.7
4          C1-O2-C3-O4 0°; O2-C3-C5-C6 -180°; C8-C9-O10-C11 65°; C9-O10-C11-C12 -180°  7.7

**COc1c[nH]c2cc(C(N)=O)ccc12**

conformer  shape                                                     ΔE (kJ/mol)
1          C1-O2-C3-C4 0°; C7-C8-C9-N10 -163°; C8-C9-N10-H21 22°     0.0
2          C1-O2-C3-C4 0°; C7-C8-C9-N10 -23°; C8-C9-N10-H21 -26°     4.0
3          C1-O2-C3-C4 109°; C7-C8-C9-N10 164°; C8-C9-N10-H21 -22°   8.5
4          C1-O2-C3-C4 110°; C7-C8-C9-N10 -164°; C8-C9-N10-H21 171°  8.6
5          C1-O2-C3-C4 177°; C7-C8-C9-N10 21°; C8-C9-N10-H21 171°    17.4